# Electron affinities of radicals (computed, isolated molecules, 298.15 K, ±0.5 kcal/mol)

radical: anion; electron affinity (kcal/mol)
NC(=O)[CH]C=CCF: NC(=O)[CH-]C=CCF; 44.8
[NH]C(=O)CC=CCF: [NH-]C(=O)CC=CCF; 72.1